**Conformers (calculated, gas phase, atoms numbered as in the SMILES, hydrogens last, ±0.4 kJ/mol)**

**CS[C@@H]1N(C(C)(C)C)CCC[C@]1(/N=N/[C@@H]1CC[C@@](F)(C#N)C1)NN**

| conformer | shape | relative energy (kJ/mol) |
| --- | --- | --- |
| 1 | C1-S2-C3-N4 -104°; C3-N4-C5-C6 37°; C11-C12-N13-N14 149°; N13-N14-C15-C16 -129°; C11-C12-N23-N24 -168°; S2 on C3 axial; C5 on N4 equatorial; N13 on C12 axial; N23 on C12 equatorial | 0.0 |
| 2 | C1-S2-C3-N4 -104°; C3-N4-C5-C6 152°; C11-C12-N13-N14 152°; N13-N14-C15-C16 115°; C11-C12-N23-N24 -167°; S2 on C3 axial; C5 on N4 equatorial; N13 on C12 axial; N23 on C12 equatorial | 1.2 |
| 3 | C1-S2-C3-N4 -149°; C3-N4-C5-C6 147°; C11-C12-N13-N14 -163°; N13-N14-C15-C16 8°; C11-C12-N23-N24 58°; S2 on C3 axial; C5 on N4 equatorial; N13 on C12 axial; N23 on C12 equatorial | 1.9 |
| 4 | C1-S2-C3-N4 91°; C3-N4-C5-C6 29°; C11-C12-N13-N14 -160°; N13-N14-C15-C16 -148°; C11-C12-N23-N24 66°; S2 on C3 axial; C5 on N4 equatorial; N13 on C12 axial; N23 on C12 equatorial | 13.7 |
| 5 | C1-S2-C3-N4 -140°; C3-N4-C5-C6 30°; C11-C12-N13-N14 -102°; N13-N14-C15-C16 109°; C11-C12-N23-N24 -24°; S2 on C3 axial; C5 on N4 equatorial; N13 on C12 axial; N23 on C12 equatorial; hydrogen bond N23-H···N14 2.00 Å | 22.6 |

**CS[C@@H]1N[C@@H](C(=O)Nc2cncnc2)S[C@@H]2CNCO[C@@H]21**

| conformer | shape | relative energy (kJ/mol) |
| --- | --- | --- |
| 1 | C1-S2-C3-N4 -60°; N4-C5-C6-O7 28°; C5-C6-N8-C9 -172°; C6-N8-C9-C10 -12° | 0.0 |
| 2 | C1-S2-C3-N4 53°; N4-C5-C6-O7 12°; C5-C6-N8-C9 -175°; C6-N8-C9-C10 172° | 3.2 |
| 3 | C1-S2-C3-N4 -73°; N4-C5-C6-O7 -162°; C5-C6-N8-C9 178°; C6-N8-C9-C10 180°; hydrogen bond N8-H···N4 2.07 Å | 4.2 |
| 4 | C1-S2-C3-N4 55°; N4-C5-C6-O7 10°; C5-C6-N8-C9 -176°; C6-N8-C9-C10 -11° | 7.8 |
| 5 | C1-S2-C3-N4 -158°; N4-C5-C6-O7 14°; C5-C6-N8-C9 -177°; C6-N8-C9-C10 -3° | 11.6 |

**CS[C@@H]1N[C@@H](C(=O)Nc2cncnc2)S[C@H]2CNCO[C@@H]21**

| conformer | shape | relative energy (kJ/mol) |
| --- | --- | --- |
| 1 | C1-S2-C3-N4 -50°; N4-C5-C6-O7 -22°; C5-C6-N8-C9 175°; C6-N8-C9-C10 -176°; S2 on C3 axial; C6 on C5 equatorial; C17 on C16 equatorial; O20 on C21 equatorial; S15 on C16 equatorial; C3 on C21 equatorial | 0.0 |
| 2 | C1-S2-C3-N4 -51°; N4-C5-C6-O7 -84°; C5-C6-N8-C9 -175°; C6-N8-C9-C10 -5°; S2 on C3 axial; C6 on C5 equatorial; C17 on C16 equatorial; O20 on C21 equatorial; S15 on C16 equatorial; C3 on C21 equatorial | 6.9 |
| 3 | C1-S2-C3-N4 -54°; N4-C5-C6-O7 -23°; C5-C6-N8-C9 176°; C6-N8-C9-C10 180°; S2 on C3 axial; C6 on C5 equatorial; C17 on C16 equatorial; O20 on C21 equatorial; S15 on C16 equatorial; C3 on C21 equatorial | 15.6 |
| 4 | C1-S2-C3-N4 -152°; N4-C5-C6-O7 -147°; C5-C6-N8-C9 177°; C6-N8-C9-C10 2°; S2 on C3 axial; C6 on C5 equatorial; C17 on C16 equatorial; O20 on C21 equatorial; S15 on C16 equatorial; C3 on C21 equatorial | 19.4 |
| 5 | C1-S2-C3-N4 95°; N4-C5-C6-O7 -146°; C5-C6-N8-C9 178°; C6-N8-C9-C10 178°; S2 on C3 axial; C6 on C5 equatorial; C17 on C16 equatorial; O20 on C21 equatorial; S15 on C16 equatorial; C3 on C21 equatorial | 24.5 |

**CS[C@@H]1N[C@@](Cl)([N+](=O)[O-])C[C@@H]1S**

| conformer | shape | relative energy (kJ/mol) |
| --- | --- | --- |
| 1 | C1-S2-C3-N4 53°; N4-C5-N7-O8 161°; C10-C11-S12-H21 68° | 0.0 |
| 2 | C1-S2-C3-N4 -155°; N4-C5-N7-O8 163°; C10-C11-S12-H21 -70° | 0.5 |
| 3 | C1-S2-C3-N4 -49°; N4-C5-N7-O8 159°; C10-C11-S12-H21 -56° | 3.0 |
| 4 | C1-S2-C3-N4 -152°; N4-C5-N7-O8 -18°; C10-C11-S12-H21 88° | 5.3 |
| 5 | C1-S2-C3-N4 -85°; N4-C5-N7-O8 -16°; C10-C11-S12-H21 -61° | 6.4 |

**CS[C@@H]1N[C@](Cl)([N+](=O)[O-])C[C@H]1S**

| conformer | shape | relative energy (kJ/mol) |
| --- | --- | --- |
| 1 | C1-S2-C3-N4 66°; N4-C5-N7-O8 30°; C10-C11-S12-H21 174° | 0.0 |
| 2 | C1-S2-C3-N4 58°; N4-C5-N7-O8 -143°; C10-C11-S12-H21 172° | 1.3 |
| 3 | C1-S2-C3-N4 -82°; N4-C5-N7-O8 -156°; C10-C11-S12-H21 178° | 4.1 |
| 4 | C1-S2-C3-N4 69°; N4-C5-N7-O8 30°; C10-C11-S12-H21 -63° | 5.2 |
| 5 | C1-S2-C3-N4 -78°; N4-C5-N7-O8 29°; C10-C11-S12-H21 54° | 7.4 |

**CS[C@@H]1N[C@@](O)(C#CC(=O)NC(F)F)CCN1C(N)=O**

| conformer | shape | relative energy (kJ/mol) |
| --- | --- | --- |
| 1 | C1-S2-C3-N4 -66°; N4-C5-O6-H26 -66°; C8-C9-N11-C12 4°; C9-N11-C12-F13 -132°; C16-N17-C18-N19 179° | 0.0 |
| 2 | C1-S2-C3-N4 -64°; N4-C5-O6-H26 -61°; C8-C9-N11-C12 -179°; C9-N11-C12-F13 -128°; C16-N17-C18-N19 -179° | 0.3 |
| 3 | C1-S2-C3-N4 168°; N4-C5-O6-H26 -66°; C8-C9-N11-C12 -179°; C9-N11-C12-F13 -128°; C16-N17-C18-N19 -9° | 0.6 |
| 4 | C1-S2-C3-N4 68°; N4-C5-O6-H26 164°; C8-C9-N11-C12 179°; C9-N11-C12-F13 127°; C16-N17-C18-N19 175° | 7.8 |